Isomers (calculated, gas phase, 298.15 K)

C4H6BrF2NO (±1.7 kJ/mol)

isomer	ΔH relative to the lowest isomer listed (kJ/mol)
NC(=O)[C@@H](Br)CC(F)F	0
NC(=O)C[C@@H](Br)C(F)F	1
O=C(CC(F)F)NCBr	22
O=C(CBr)NCC(F)F	24
O=CN(CBr)CC(F)F	57
N=C(CBr)OCC(F)F	101
N=C(CC(F)F)OCBr	104

C11H24OSSi (±1 kJ/mol)

isomer	ΔH relative to the lowest isomer listed (kJ/mol)
CCO[C@@H]1CCSC[C@H]([Si](C)(C)C)C1	0
CCO[C@@H]1CCSC[C@@H]([Si](C)(C)C)C1	0

C12H16O2S2 (±3 kJ/mol)

isomer	ΔH relative to the lowest isomer listed (kJ/mol)
CSc1ccc2c(c1)C[C@@H](S(C)(=O)=O)CC2	0
CS(=O)(=O)c1ccc2c(c1)CCCC[C@@H]2S	14
O=S(=O)(c1ccccc1)[C@@H]1CCCSCC1	38
C=C[C@H](C[C@H](C=C)S(C)(=O)=O)c1cccs1	160

C16H22BBrO4S (±1.4 kJ/mol)

isomer	ΔH relative to the lowest isomer listed (kJ/mol)
COc1ccc2c(c1[C@@H](O)[C@H]1C[C@@](Br)(B(O)O)C1)CC[C@H](S)C2	0
COc1ccc2c(c1[C@@H](O)[C@H]1C[C@@](Br)(B(O)O)C1)CC[C@@H](S)C2	10
COc1ccc2c(c1[C@@H](O)[C@H]1C[C@](Br)(B(O)O)C1)CC[C@H](S)C2	10
COc1ccc2c(c1[C@@H](O)[C@H]1C[C@](Br)(B(O)O)C1)CC[C@@H](S)C2	11